Bond strengths (computed, gas phase, 298.15 K, ±0.5 kcal/mol):

**Cc1ccc(C(O)C=CC=O)cc1**

{"bond": "C-H", "radicals_formed": "Cc1ccc([C](O)C=CC=O)cc1 + hydrogen atom ([H])", "bond_dissociation_enthalpy_kcal_per_mol": 63.2}
{"bond": "C-C", "radicals_formed": "Cc1cc[c]cc1 + O=CC=C[CH]O", "bond_dissociation_enthalpy_kcal_per_mol": 72.2}
{"bond": "C-O", "radicals_formed": "Cc1ccc([CH]C=CC=O)cc1 + hydroxyl radical ([OH])", "bond_dissociation_enthalpy_kcal_per_mol": 72.8}
{"bond": "C-C", "radicals_formed": "Cc1ccc([CH]O)cc1 + [CH]=CC=O", "bond_dissociation_enthalpy_kcal_per_mol": 87.6}
{"bond": "C-H", "radicals_formed": "[CH2]c1ccc(C(O)C=CC=O)cc1 + hydrogen atom ([H])", "bond_dissociation_enthalpy_kcal_per_mol": 89.5}
{"bond": "C-H", "radicals_formed": "Cc1ccc(C(O)C=C[C]=O)cc1 + hydrogen atom ([H])", "bond_dissociation_enthalpy_kcal_per_mol": 90.4}
{"bond": "C-C", "radicals_formed": "[CH]=CC(O)c1ccc(C)cc1 + formyl radical ([CH]=O)", "bond_dissociation_enthalpy_kcal_per_mol": 98.3}
{"bond": "C-C", "radicals_formed": "methyl radical ([CH3]) + O=CC=CC(O)c1cc[c]cc1", "bond_dissociation_enthalpy_kcal_per_mol": 103.7}
{"bond": "O-H", "radicals_formed": "Cc1ccc(C([O])C=CC=O)cc1 + hydrogen atom ([H])", "bond_dissociation_enthalpy_kcal_per_mol": 107.2}
{"bond": "C-H", "radicals_formed": "Cc1ccc(C(O)[C]=CC=O)cc1 + hydrogen atom ([H])", "bond_dissociation_enthalpy_kcal_per_mol": 110.0}
{"bond": "C-H", "radicals_formed": "Cc1ccc(C(O)C=[C]C=O)cc1 + hydrogen atom ([H])", "bond_dissociation_enthalpy_kcal_per_mol": 110.9}
{"bond": "C-H", "radicals_formed": "Cc1c[c]c(C(O)C=CC=O)cc1 + hydrogen atom ([H])", "bond_dissociation_enthalpy_kcal_per_mol": 112.7}
{"bond": "C-H", "radicals_formed": "Cc1[c]cc(C(O)C=CC=O)cc1 + hydrogen atom ([H])", "bond_dissociation_enthalpy_kcal_per_mol": 112.7}

**N#CC(=O)C=CC(O)C(F)F**

{"bond": "C-C", "radicals_formed": "N#CC(=O)C=C[CH]O + F[CH]F", "bond_dissociation_enthalpy_kcal_per_mol": 63.0}
{"bond": "C-H", "radicals_formed": "N#CC(=O)C=C[C](O)C(F)F + hydrogen atom ([H])", "bond_dissociation_enthalpy_kcal_per_mol": 71.9}
{"bond": "C-O", "radicals_formed": "N#CC(=O)C=C[CH]C(F)F + hydroxyl radical ([OH])", "bond_dissociation_enthalpy_kcal_per_mol": 81.5}
{"bond": "C-C", "radicals_formed": "[CH]=CC(=O)C#N + O[CH]C(F)F", "bond_dissociation_enthalpy_kcal_per_mol": 100.0}
{"bond": "C-C", "radicals_formed": "N#C[C]=O + [CH]=CC(O)C(F)F", "bond_dissociation_enthalpy_kcal_per_mol": 101.5}
{"bond": "C-H", "radicals_formed": "N#CC(=O)C=CC(O)[C](F)F + hydrogen atom ([H])", "bond_dissociation_enthalpy_kcal_per_mol": 103.8}
{"bond": "C-C", "radicals_formed": "[C]#N + O=[C]C=CC(O)C(F)F", "bond_dissociation_enthalpy_kcal_per_mol": 106.6}
{"bond": "O-H", "radicals_formed": "N#CC(=O)C=CC([O])C(F)F + hydrogen atom ([H])", "bond_dissociation_enthalpy_kcal_per_mol": 110.2}
{"bond": "C-H", "radicals_formed": "N#CC(=O)C=[C]C(O)C(F)F + hydrogen atom ([H])", "bond_dissociation_enthalpy_kcal_per_mol": 112.6}
{"bond": "C-H", "radicals_formed": "N#CC(=O)[C]=CC(O)C(F)F + hydrogen atom ([H])", "bond_dissociation_enthalpy_kcal_per_mol": 114.8}
{"bond": "C-F", "radicals_formed": "N#CC(=O)C=CC(O)[CH]F + fluorine atom ([F])", "bond_dissociation_enthalpy_kcal_per_mol": 121.0}

**N#CC(=O)C=CC(O)CF**

{"bond": "C-C", "radicals_formed": "N#CC(=O)C=C[CH]O + [CH2]F", "bond_dissociation_enthalpy_kcal_per_mol": 61.5}
{"bond": "C-H", "radicals_formed": "N#CC(=O)C=C[C](O)CF + hydrogen atom ([H])", "bond_dissociation_enthalpy_kcal_per_mol": 68.6}
{"bond": "C-O", "radicals_formed": "N#CC(=O)C=C[CH]CF + hydroxyl radical ([OH])", "bond_dissociation_enthalpy_kcal_per_mol": 79.9}
{"bond": "C-C", "radicals_formed": "[CH]=CC(=O)C#N + O[CH]CF", "bond_dissociation_enthalpy_kcal_per_mol": 99.5}
{"bond": "C-H", "radicals_formed": "N#CC(=O)C=CC(O)[CH]F + hydrogen atom ([H])", "bond_dissociation_enthalpy_kcal_per_mol": 101.5}
{"bond": "C-C", "radicals_formed": "N#C[C]=O + [CH]=CC(O)CF", "bond_dissociation_enthalpy_kcal_per_mol": 101.9}
{"bond": "C-C", "radicals_formed": "[C]#N + O=[C]C=CC(O)CF", "bond_dissociation_enthalpy_kcal_per_mol": 106.9}
{"bond": "O-H", "radicals_formed": "N#CC(=O)C=CC([O])CF + hydrogen atom ([H])", "bond_dissociation_enthalpy_kcal_per_mol": 110.2}
{"bond": "C-H", "radicals_formed": "N#CC(=O)C=[C]C(O)CF + hydrogen atom ([H])", "bond_dissociation_enthalpy_kcal_per_mol": 111.5}
{"bond": "C-H", "radicals_formed": "N#CC(=O)[C]=CC(O)CF + hydrogen atom ([H])", "bond_dissociation_enthalpy_kcal_per_mol": 112.7}
{"bond": "C-F", "radicals_formed": "[CH2]C(O)C=CC(=O)C#N + fluorine atom ([F])", "bond_dissociation_enthalpy_kcal_per_mol": 113.3}

**N#CC(=O)C=CCO**

{"bond": "C-H", "radicals_formed": "N#CC(=O)C=C[CH]O + hydrogen atom ([H])", "bond_dissociation_enthalpy_kcal_per_mol": 68.2}
{"bond": "C-O", "radicals_formed": "[CH2]C=CC(=O)C#N + hydroxyl radical ([OH])", "bond_dissociation_enthalpy_kcal_per_mol": 76.6}
{"bond": "C-C", "radicals_formed": "[CH]=CC(=O)C#N + [CH2]O", "bond_dissociation_enthalpy_kcal_per_mol": 100.4}
{"bond": "C-C", "radicals_formed": "N#C[C]=O + [CH]=CCO", "bond_dissociation_enthalpy_kcal_per_mol": 102.2}
{"bond": "O-H", "radicals_formed": "N#CC(=O)C=CC[O] + hydrogen atom ([H])", "bond_dissociation_enthalpy_kcal_per_mol": 106.3}
{"bond": "C-C", "radicals_formed": "[C]#N + O=[C]C=CCO", "bond_dissociation_enthalpy_kcal_per_mol": 107.2}
{"bond": "C-H", "radicals_formed": "N#CC(=O)C=[C]CO + hydrogen atom ([H])", "bond_dissociation_enthalpy_kcal_per_mol": 110.5}
{"bond": "C-H", "radicals_formed": "N#CC(=O)[C]=CCO + hydrogen atom ([H])", "bond_dissociation_enthalpy_kcal_per_mol": 114.2}

**N#CC(O)C=CC=O**

{"bond": "C-H", "radicals_formed": "N#C[C](O)C=CC=O + hydrogen atom ([H])", "bond_dissociation_enthalpy_kcal_per_mol": 65.6}
{"bond": "C-O", "radicals_formed": "N#C[CH]C=CC=O + hydroxyl radical ([OH])", "bond_dissociation_enthalpy_kcal_per_mol": 70.6}
{"bond": "C-C", "radicals_formed": "[C]#N + O=CC=C[CH]O", "bond_dissociation_enthalpy_kcal_per_mol": 83.0}
{"bond": "C-C", "radicals_formed": "N#C[CH]O + [CH]=CC=O", "bond_dissociation_enthalpy_kcal_per_mol": 87.5}
{"bond": "C-H", "radicals_formed": "N#CC(O)C=C[C]=O + hydrogen atom ([H])", "bond_dissociation_enthalpy_kcal_per_mol": 90.7}
{"bond": "C-C", "radicals_formed": "[CH]=CC(O)C#N + formyl radical ([CH]=O)", "bond_dissociation_enthalpy_kcal_per_mol": 96.1}
{"bond": "O-H", "radicals_formed": "N#CC([O])C=CC=O + hydrogen atom ([H])", "bond_dissociation_enthalpy_kcal_per_mol": 108.8}
{"bond": "C-H", "radicals_formed": "N#CC(O)[C]=CC=O + hydrogen atom ([H])", "bond_dissociation_enthalpy_kcal_per_mol": 109.7}
{"bond": "C-H", "radicals_formed": "N#CC(O)C=[C]C=O + hydrogen atom ([H])", "bond_dissociation_enthalpy_kcal_per_mol": 110.7}

**N#CCC(=O)C=CC(O)CO**

{"bond": "C-C", "radicals_formed": "N#CCC(=O)C=C[CH]O + [CH2]O", "bond_dissociation_enthalpy_kcal_per_mol": 56.9}
{"bond": "C-H", "radicals_formed": "N#CCC(=O)C=C[C](O)CO + hydrogen atom ([H])", "bond_dissociation_enthalpy_kcal_per_mol": 67.8}
{"bond": "C-C", "radicals_formed": "[CH2]C#N + O=[C]C=CC(O)CO", "bond_dissociation_enthalpy_kcal_per_mol": 74.5}
{"bond": "C-O", "radicals_formed": "N#CCC(=O)C=C[CH]CO + hydroxyl radical ([OH])", "bond_dissociation_enthalpy_kcal_per_mol": 80.2}
{"bond": "C-H", "radicals_formed": "N#C[CH]C(=O)C=CC(O)CO + hydrogen atom ([H])", "bond_dissociation_enthalpy_kcal_per_mol": 88.9}
{"bond": "C-H", "radicals_formed": "N#CCC(=O)C=CC(O)[CH]O + hydrogen atom ([H])", "bond_dissociation_enthalpy_kcal_per_mol": 94.4}
{"bond": "C-O", "radicals_formed": "[CH2]C(O)C=CC(=O)CC#N + hydroxyl radical ([OH])", "bond_dissociation_enthalpy_kcal_per_mol": 96.5}
{"bond": "C-C", "radicals_formed": "[CH]=CC(=O)CC#N + O[CH]CO", "bond_dissociation_enthalpy_kcal_per_mol": 97.9}
{"bond": "C-C", "radicals_formed": "N#CC[C]=O + [CH]=CC(O)CO", "bond_dissociation_enthalpy_kcal_per_mol": 98.8}
{"bond": "C-H", "radicals_formed": "N#CCC(=O)C=[C]C(O)CO + hydrogen atom ([H])", "bond_dissociation_enthalpy_kcal_per_mol": 105.0}
{"bond": "O-H", "radicals_formed": "N#CCC(=O)C=CC(O)C[O] + hydrogen atom ([H])", "bond_dissociation_enthalpy_kcal_per_mol": 106.1}
{"bond": "O-H", "radicals_formed": "N#CCC(=O)C=CC([O])CO + hydrogen atom ([H])", "bond_dissociation_enthalpy_kcal_per_mol": 107.6}
{"bond": "C-H", "radicals_formed": "N#CCC(=O)[C]=CC(O)CO + hydrogen atom ([H])", "bond_dissociation_enthalpy_kcal_per_mol": 108.2}
{"bond": "C-C", "radicals_formed": "[C]#N + [CH2]C(=O)C=CC(O)CO", "bond_dissociation_enthalpy_kcal_per_mol": 112.7}

**N#CCC(=O)C=CCO**

{"bond": "C-H", "radicals_formed": "N#CCC(=O)C=C[CH]O + hydrogen atom ([H])", "bond_dissociation_enthalpy_kcal_per_mol": 67.1}
{"bond": "C-C", "radicals_formed": "[CH2]C#N + O=[C]C=CCO", "bond_dissociation_enthalpy_kcal_per_mol": 74.6}
{"bond": "C-O", "radicals_formed": "[CH2]C=CC(=O)CC#N + hydroxyl radical ([OH])", "bond_dissociation_enthalpy_kcal_per_mol": 75.8}
{"bond": "C-H", "radicals_formed": "N#C[CH]C(=O)C=CCO + hydrogen atom ([H])", "bond_dissociation_enthalpy_kcal_per_mol": 89.1}
{"bond": "C-C", "radicals_formed": "[CH]=CC(=O)CC#N + [CH2]O", "bond_dissociation_enthalpy_kcal_per_mol": 98.7}
{"bond": "C-C", "radicals_formed": "N#CC[C]=O + [CH]=CCO", "bond_dissociation_enthalpy_kcal_per_mol": 99.2}
{"bond": "O-H", "radicals_formed": "N#CCC(=O)C=CC[O] + hydrogen atom ([H])", "bond_dissociation_enthalpy_kcal_per_mol": 106.2}
{"bond": "C-H", "radicals_formed": "N#CCC(=O)C=[C]CO + hydrogen atom ([H])", "bond_dissociation_enthalpy_kcal_per_mol": 107.8}
{"bond": "C-H", "radicals_formed": "N#CCC(=O)[C]=CCO + hydrogen atom ([H])", "bond_dissociation_enthalpy_kcal_per_mol": 110.9}
{"bond": "C-C", "radicals_formed": "[C]#N + [CH2]C(=O)C=CCO", "bond_dissociation_enthalpy_kcal_per_mol": 112.7}

**N#CCC(O)C=CC(=O)CF**

{"bond": "C-C", "radicals_formed": "[CH2]C#N + O=C(C=C[CH]O)CF", "bond_dissociation_enthalpy_kcal_per_mol": 59.6}
{"bond": "C-H", "radicals_formed": "N#CC[C](O)C=CC(=O)CF + hydrogen atom ([H])", "bond_dissociation_enthalpy_kcal_per_mol": 66.6}
{"bond": "C-O", "radicals_formed": "N#CC[CH]C=CC(=O)CF + hydroxyl radical ([OH])", "bond_dissociation_enthalpy_kcal_per_mol": 79.6}
{"bond": "C-C", "radicals_formed": "N#CCC(O)C=C[C]=O + [CH2]F", "bond_dissociation_enthalpy_kcal_per_mol": 83.8}
{"bond": "C-H", "radicals_formed": "N#CCC(O)C=CC(=O)[CH]F + hydrogen atom ([H])", "bond_dissociation_enthalpy_kcal_per_mol": 90.1}
{"bond": "C-H", "radicals_formed": "N#C[CH]C(O)C=CC(=O)CF + hydrogen atom ([H])", "bond_dissociation_enthalpy_kcal_per_mol": 94.9}
{"bond": "C-C", "radicals_formed": "[CH]=CC(O)CC#N + O=[C]CF", "bond_dissociation_enthalpy_kcal_per_mol": 97.7}
{"bond": "C-C", "radicals_formed": "N#CC[CH]O + [CH]=CC(=O)CF", "bond_dissociation_enthalpy_kcal_per_mol": 99.6}
{"bond": "C-F", "radicals_formed": "[CH2]C(=O)C=CC(O)CC#N + fluorine atom ([F])", "bond_dissociation_enthalpy_kcal_per_mol": 102.7}
{"bond": "C-H", "radicals_formed": "N#CCC(O)[C]=CC(=O)CF + hydrogen atom ([H])", "bond_dissociation_enthalpy_kcal_per_mol": 107.6}
{"bond": "O-H", "radicals_formed": "N#CCC([O])C=CC(=O)CF + hydrogen atom ([H])", "bond_dissociation_enthalpy_kcal_per_mol": 108.6}
{"bond": "C-H", "radicals_formed": "N#CCC(O)C=[C]C(=O)CF + hydrogen atom ([H])", "bond_dissociation_enthalpy_kcal_per_mol": 110.3}
{"bond": "C-C", "radicals_formed": "[C]#N + [CH2]C(O)C=CC(=O)CF", "bond_dissociation_enthalpy_kcal_per_mol": 121.2}